Computed electron affinities of radicals (gas phase, 298.15 K, from a machine-learned potential, ±0.5 kcal/mol)

radical,anion,electron affinity (kcal/mol)
COCOC(=O)[C](O)CO,COCOC(=O)[C-](O)CO,40.2
COCOC(=O)C([O])CO,COCOC(=O)C([O-])CO,70.7
COCOC(=O)C(O)C[O],COCOC(=O)C(O)C[O-],65.1